Calculated geometry (gas phase, Å, at the energy minimum):

**O=C[C@H](/C=C\c1cccs1)c1ccc(Cl)cc1, C14H11ClOS**

Rotational constants (GHz): 0.544, 0.210, 0.168

28
O=C[C@H](/C=C\c1cccs1)c1ccc(Cl)cc1
C -0.45 0.02 -2.44
H -2.46 -4.44 -2.16
H -0.62 -1.29 0.18
H 1.67 -0.64 1.80
H -1.44 3.19 1.99
C -0.76 2.36 1.94
C -1.98 -3.51 -1.90
H 0.77 1.71 -2.38
C 1.00 0.21 1.84
H 3.32 0.83 0.16
C -0.40 1.68 3.10
C -1.56 -3.10 -0.67
C 0.50 0.79 -1.88
O 3.06 1.84 -1.56
C -0.97 -1.81 -0.70
C -0.22 1.95 0.73
C -0.94 -1.26 -1.96
H -0.89 0.37 -3.37
S -1.67 -2.34 -3.10
H -0.50 2.48 -0.18
Cl -1.08 2.17 4.62
C 0.47 0.60 3.06
C 0.66 0.88 0.66
H 1.45 -0.63 -0.61
H 0.73 0.08 3.97
C 2.67 1.09 -0.70
H -1.68 -3.69 0.23
C 1.29 0.45 -0.66

**O=C[C@H](/C=C\c1ccncc1)C(=O)O, C10H9NO3**

Rotational constants (GHz): 1.302, 0.377, 0.349

23
O=C[C@H](/C=C\c1ccncc1)C(=O)O
C 0.16 -1.12 -1.28
C 0.27 0.35 -1.58
H 0.64 2.77 3.67
C -1.04 0.32 1.31
C 0.17 2.08 2.98
H 1.12 2.91 1.25
O -2.10 -1.91 -1.05
H 0.31 2.35 -1.06
O 1.34 -1.80 -3.26
H -1.58 -0.39 0.70
H -1.31 -1.61 -2.88
H 0.49 0.60 -2.60
N -0.65 1.18 3.52
C -1.20 -1.60 -1.79
H 0.24 -1.34 -0.22
H -1.92 -0.38 3.13
C 1.22 -1.86 -2.07
C 0.44 2.16 1.62
C 0.13 1.34 -0.69
C -1.24 0.33 2.68
O 2.02 -2.60 -1.28
C -0.16 1.25 0.75
H 2.66 -3.03 -1.86

**O=C[C@H](/C=C/c1ccncc1)c1ccc(Cl)cc1, C15H12ClNO**

Rotational constants (GHz): 0.571, 0.178, 0.146

30
O=C[C@H](/C=C/c1ccncc1)c1ccc(Cl)cc1
C 0.91 -0.79 -3.00
C -1.52 3.35 1.18
H 1.67 -1.04 -4.99
C 0.72 2.82 1.93
C 0.40 1.47 1.90
C -0.88 1.04 1.52
C 1.56 -3.40 -2.78
H 0.66 0.26 -3.14
H -2.82 1.68 0.86
C -0.88 -1.04 2.85
C -1.20 -0.43 1.49
C -0.55 -1.21 0.38
H -1.34 -0.51 3.70
H 1.70 3.15 2.23
H 0.06 0.42 -0.79
C 1.47 -1.52 -4.04
C 0.65 -1.42 -1.79
C -0.25 3.75 1.57
O -0.19 -2.01 3.02
H 1.84 -4.45 -2.72
N 1.80 -2.81 -3.96
C 0.03 -0.66 -0.69
H -2.26 4.09 0.91
H -0.59 -2.28 0.49
Cl 0.14 5.43 1.60
C -1.83 1.99 1.16
H -2.29 -0.53 1.40
C 1.00 -2.77 -1.69
H 1.15 0.74 2.17
H 0.86 -3.31 -0.76

**O=C[C@H](/C=C\c1ccncc1)c1ccc(Cl)cc1, C15H12ClNO**

Rotational constants (GHz): 0.572, 0.206, 0.166

30
O=C[C@H](/C=C\c1ccncc1)c1ccc(Cl)cc1
C 0.89 -0.98 1.87
C -1.51 -0.57 1.21
C 2.20 1.89 -0.02
C -0.40 0.95 -1.90
C -2.29 -0.50 3.81
H 2.47 -0.82 -1.64
C 1.61 -0.33 0.95
C 0.75 0.43 -1.32
C -0.75 0.64 -3.21
C -0.53 -0.75 2.19
H -0.24 -0.88 4.32
C 1.23 -0.74 -3.38
C 1.57 -0.41 -2.07
O 3.33 1.78 0.38
H -3.60 -0.22 0.86
H 0.26 1.29 0.56
C -0.95 -0.73 3.52
H -1.26 -0.63 0.16
N -3.23 -0.31 2.88
H 2.65 -0.59 0.84
Cl -0.35 -0.62 -5.57
H 1.86 -1.39 -3.97
H -2.63 -0.47 4.84
H 1.87 2.80 -0.54
H -1.05 1.61 -1.33
C -2.83 -0.35 1.61
C 1.13 0.81 0.10
H 1.39 -1.73 2.46
C 0.07 -0.21 -3.94
H -1.65 1.03 -3.66